Bond dissociation enthalpy by substituent, calculated (gas phase, 298.15 K, ±0.6 kcal/mol)

{"substituent": "isopropyl", "molecule": "COC(=O)c1ccc(C(C)C)cc1", "product": "COC(=O)c1[c]cc(C(C)C)cc1 + [H]", "bond_dissociation_enthalpy_kcal_per_mol": 113.4}
{"substituent": "acetoxy", "molecule": "COC(=O)c1ccc(OC(C)=O)cc1", "product": "COC(=O)c1[c]cc(OC(C)=O)cc1 + [H]", "bond_dissociation_enthalpy_kcal_per_mol": 113.9}
{"substituent": "tert-butyl", "molecule": "COC(=O)c1ccc(C(C)(C)C)cc1", "product": "COC(=O)c1[c]cc(C(C)(C)C)cc1 + [H]", "bond_dissociation_enthalpy_kcal_per_mol": 113.4}
{"substituent": "carboxy", "molecule": "COC(=O)c1ccc(C(=O)O)cc1", "product": "COC(=O)c1[c]cc(C(=O)O)cc1 + [H]", "bond_dissociation_enthalpy_kcal_per_mol": 114.1}
{"substituent": "aminomethyl", "molecule": "COC(=O)c1ccc(CN)cc1", "product": "COC(=O)c1[c]cc(CN)cc1 + [H]", "bond_dissociation_enthalpy_kcal_per_mol": 113.3}
{"substituent": "bromo", "molecule": "COC(=O)c1ccc(Br)cc1", "product": "COC(=O)c1[c]cc(Br)cc1 + [H]", "bond_dissociation_enthalpy_kcal_per_mol": 113.8}
{"substituent": "methylthio", "molecule": "COC(=O)c1ccc(SC)cc1", "product": "COC(=O)c1[c]cc(SC)cc1 + [H]", "bond_dissociation_enthalpy_kcal_per_mol": 113.7}
{"substituent": "methoxycarbonyl", "molecule": "COC(=O)c1ccc(C(=O)OC)cc1", "product": "COC(=O)c1[c]cc(C(=O)OC)cc1 + [H]", "bond_dissociation_enthalpy_kcal_per_mol": 114.0}